# Calculated bond strengths of CC(=O)c1ccc2cccc(C(C)C)c2c1 (isolated molecules, 298.15 K, from a machine-learned potential, ±0.03 eV)

{"bond": "C-C", "radicals_formed": "C[CH]c1cccc2ccc(C(C)=O)cc12 + [CH3]", "bond_dissociation_enthalpy_ev": 3.249}
{"bond": "C-C", "radicals_formed": "[CH3] + CC(C)c1cccc2ccc([C]=O)cc12", "bond_dissociation_enthalpy_ev": 3.674}
{"bond": "C-H", "radicals_formed": "C[C](C)c1cccc2ccc(C(C)=O)cc12 + [H]", "bond_dissociation_enthalpy_ev": 3.842}
{"bond": "C-H", "radicals_formed": "[CH2]C(=O)c1ccc2cccc(C(C)C)c2c1 + [H]", "bond_dissociation_enthalpy_ev": 4.194}
{"bond": "C-C", "radicals_formed": "C[C]=O + CC(C)c1cccc2cc[c]cc12", "bond_dissociation_enthalpy_ev": 4.272}
{"bond": "C-C", "radicals_formed": "CC(=O)c1ccc2ccc[c]c2c1 + C[CH]C", "bond_dissociation_enthalpy_ev": 4.339}
{"bond": "C-H", "radicals_formed": "[CH2]C(C)c1cccc2ccc(C(C)=O)cc12 + [H]", "bond_dissociation_enthalpy_ev": 4.402}
{"bond": "C-H", "radicals_formed": "CC(=O)c1[c]c2c(C(C)C)cccc2cc1 + [H]", "bond_dissociation_enthalpy_ev": 4.781}
{"bond": "C-H", "radicals_formed": "CC(=O)c1ccc2cc[c]c(C(C)C)c2c1 + [H]", "bond_dissociation_enthalpy_ev": 4.840}
{"bond": "C-H", "radicals_formed": "CC(=O)c1[c]cc2cccc(C(C)C)c2c1 + [H]", "bond_dissociation_enthalpy_ev": 4.872}
{"bond": "C-H", "radicals_formed": "CC(=O)c1ccc2c[c]cc(C(C)C)c2c1 + [H]", "bond_dissociation_enthalpy_ev": 4.881}
{"bond": "C-H", "radicals_formed": "CC(=O)c1c[c]c2cccc(C(C)C)c2c1 + [H]", "bond_dissociation_enthalpy_ev": 4.894}
{"bond": "C-H", "radicals_formed": "CC(=O)c1ccc2[c]ccc(C(C)C)c2c1 + [H]", "bond_dissociation_enthalpy_ev": 4.921}